# Computed conformers of CC(C)[C@@H](C)CCBr (isolated molecules, atoms numbered as in the SMILES, hydrogens last, machine-learned potential, ±0.1 kcal/mol)

| conformer | shape | relative energy (kcal/mol) |
| --- | --- | --- |
| 1 | C1-C2-C4-C5 -65°; C2-C4-C6-C7 51°; C4-C6-C7-Br8 59° | 0.00 |
| 2 | C1-C2-C4-C5 65°; C2-C4-C6-C7 168°; C4-C6-C7-Br8 -63° | 0.26 |
| 3 | C1-C2-C4-C5 -68°; C2-C4-C6-C7 171°; C4-C6-C7-Br8 -64° | 0.31 |
| 4 | C1-C2-C4-C5 59°; C2-C4-C6-C7 55°; C4-C6-C7-Br8 174° | 0.54 |
| 5 | C1-C2-C4-C5 -59°; C2-C4-C6-C7 168°; C4-C6-C7-Br8 -176° | 0.62 |